Conformers of COCC(=O)O/N=C/N(C)C (computed, gas phase, atoms numbered as in the SMILES, hydrogens last, machine-learned potential, ±0.004 eV)

| conformer | shape | energy above the lowest (eV) |
| --- | --- | --- |
| 1 | C1-O2-C3-C4 75°; O2-C3-C4-O5 -2°; C3-C4-O6-N7 -2°; C4-O6-N7-C8 179°; N7-C8-N9-C10 -155° | 0.000 |
| 2 | C1-O2-C3-C4 73°; O2-C3-C4-O5 1°; C3-C4-O6-N7 -178°; C4-O6-N7-C8 179°; N7-C8-N9-C10 153° | 0.015 |
| 3 | C1-O2-C3-C4 -72°; O2-C3-C4-O5 -4°; C3-C4-O6-N7 179°; C4-O6-N7-C8 177°; N7-C8-N9-C10 153° | 0.016 |
| 4 | C1-O2-C3-C4 72°; O2-C3-C4-O5 -163°; C3-C4-O6-N7 -180°; C4-O6-N7-C8 -173°; N7-C8-N9-C10 -155° | 0.034 |